# Tautomeric equilibria, computed (gas phase, 298.15 K, ±4 kJ/mol)

{"tautomer_a": "CP(C)N(C(=O)C1Oc2nnoc2C1(S)CN=O)c1nnsn1", "tautomer_b": "CP(C)N(C(=O)C1Oc2nnoc2C1(S)C=NO)c1nnsn1", "delta_h_a_to_b_kj_per_mol": -70, "delta_g_a_to_b_kj_per_mol": -62}
{"tautomer_a": "CP(C)N(C(O)=C1Oc2nnoc2C1(S)CN=O)c1nnsn1", "tautomer_b": "CP(C)N(C(=O)C1Oc2nnoc2C1(S)C=NO)c1nnsn1", "delta_h_a_to_b_kj_per_mol": -129, "delta_g_a_to_b_kj_per_mol": -120}
{"tautomer_a": "CP(C)N(C(O)=C1Oc2nnoc2C1(S)C=NO)c1nnsn1", "tautomer_b": "CP(C)N(C(=O)C1Oc2nnoc2C1(S)C=NO)c1nnsn1", "delta_h_a_to_b_kj_per_mol": -66, "delta_g_a_to_b_kj_per_mol": -58}